# Vibrations of CC(=O)Oc1cccc(/C=C/CC(N)=O)c1, C12H13NO3, computed (gas phase, harmonic)

Vibrational wavenumbers, cm⁻¹: 18, 33, 34, 48, 59, 76, 89, 110, 148, 229, 260, 272, 274, 324, 328, 360, 442, 451, 492, 532, 538, 562, 584, 602, 631, 677, 698, 700, 766, 799, 831, 882, 898, 907, 928, 942, 988, 990, 1001, 1019, 1037, 1071, 1093, 1100, 1110, 1177, 1184, 1206, 1249, 1264, 1298, 1305, 1336, 1346, 1361, 1375, 1410, 1467, 1479, 1480, 1487, 1523, 1620, 1635, 1654, 1704, 1768, 1822, 3054, 3068, 3111, 3138, 3144, 3153, 3181, 3184, 3200, 3216, 3221, 3602, 3742
Zero-point energy: 605 kJ/mol
Entropy at 298.15 K (vibrations below 60 cm^-1 counted as 60): 546.0 J/(mol K)
Rotational constants (GHz): 0.815, 0.240, 0.198